Calculated positions (Å) and forces (kJ/mol/Å, ±0.9), distorted molecules. Atoms in the order of the SMILES, hydrogens last

C=C(C)/C=C\[C@H](C=O)CC#N

Energy above the relaxed shape: 33.3 kJ/mol

{"atoms": ["C", "C", "C", "C", "C", "C", "C", "O", "C", "C", "N", "H", "H", "H", "H", "H", "H", "H", "H", "H", "H", "H"],
 "positions": [[1.001, -0.806, -1.994], [-0.057, -0.053, -1.784], [-0.232, 1.273, -2.531], [-1.173, -0.371, -0.847], [-1.033, -0.564, 0.488], [0.257, -0.53, 1.277], [0.508, -1.86, 1.913], [0.592, -2.028, 3.12], [0.163, 0.592, 2.323], [0.063, 1.902, 1.709], [-0.026, 2.932, 1.118], [1.783, -0.585, -2.673], [1.065, -1.779, -1.438], [0.572, 1.437, -3.202], [-1.181, 1.293, -3.034], [-0.257, 2.116, -1.784], [-2.129, -0.344, -1.246], [-1.92, -0.765, 1.03], [1.058, -0.303, 0.543], [0.622, -2.677, 1.198], [1.074, 0.613, 2.954], [-0.67, 0.423, 2.949]],
 "forces": [[11.4, -234.8, 137.3], [-121.6, 166.6, -32.1], [-29.6, 9.0, 205.4], [252.0, -6.8, 132.2], [54.2, -17.0, -143.7], [-25.3, 98.8, -76.7], [27.4, 10.8, 122.0], [-12.2, 3.4, -113.1], [168.9, -8.6, -5.3], [-46.7, 309.0, -214.8], [29.0, -287.9, 174.9], [46.5, 32.9, -48.9], [11.5, 91.4, -65.2], [60.1, 13.6, -68.1], [-39.3, 0.3, -39.9], [6.4, -74.1, -64.2], [-163.0, 1.2, -65.3], [-73.8, -8.7, 65.2], [-20.3, -25.9, 47.7], [0.7, -36.5, -5.4], [-50.2, -21.7, -19.2], [-86.2, -14.8, 77.4]]}

C=CCOC(=O)/C=C/C1CC1

Energy above the relaxed shape: 491.4 kJ/mol

{"atoms": ["C", "C", "C", "O", "C", "O", "C", "C", "C", "C", "C", "H", "H", "H", "H", "H", "H", "H", "H", "H", "H", "H", "H"],
 "positions": [[-2.738, 0.589, 3.212], [-1.932, -0.198, 2.931], [-2.132, -0.969, 1.562], [-1.155, -0.727, 0.799], [-1.106, -1.393, -0.488], [-1.978, -2.173, -0.759], [-0.123, -0.947, -1.531], [0.918, -0.123, -1.199], [1.861, 0.306, -2.055], [3.363, 0.889, -1.533], [2.399, 1.747, -2.089], [-3.652, 0.8, 2.834], [-2.539, 1.082, 4.514], [-0.892, -0.4, 3.439], [-2.051, -2.1, 1.817], [-3.111, -0.808, 1.179], [0.056, -1.486, -2.382], [0.786, 0.387, -0.226], [1.94, -0.283, -3.052], [4.155, 0.376, -2.033], [3.324, 0.752, -0.443], [2.644, 2.28, -3.135], [1.939, 2.491, -1.334]],
 "forces": [[-680.3, 1038.3, 1039.9], [1150.5, -1070.1, -566.2], [-284.5, -391.1, 621.9], [651.8, 180.0, -684.3], [-107.8, 91.2, 1.0], [4.9, -37.1, 26.0], [149.8, 118.4, 393.3], [-440.2, -18.4, 334.0], [485.4, 113.9, -455.2], [-80.2, -315.0, 188.2], [-151.7, 370.5, -187.4], [-235.2, 66.0, -127.9], [-84.9, -85.0, -386.6], [-225.9, 32.1, -86.2], [-83.8, 127.5, 1.7], [-90.8, 38.3, -47.6], [-69.3, -150.2, -196.3], [41.0, -25.9, -39.4], [-3.1, 125.3, 167.7], [33.1, 25.8, -35.0], [50.7, 33.4, -50.0], [-82.1, -142.0, 231.9], [52.4, -125.9, -143.1]]}